# Bond strengths of COC(=O)C1CCC(CO)C(CO)C1 (computed, gas phase, 298.15 K, from a machine-learned potential, ±2 kJ/mol)

bond: radicals formed | bond dissociation enthalpy (kJ/mol)
- C-C: COC(=O)C1C[CH]C(CO)CC1 + [CH2]O | 361.9
- C-C: COC(=O)C1CC[CH]C(CO)C1 + [CH2]O | 363.7
- C-O: [CH3] (methyl radical) + [O]C(=O)C1CCC(CO)C(CO)C1 | 365.0
- C-H: COC(=O)[C]1CCC(CO)C(CO)C1 + [H] (hydrogen atom) | 379.7
- C-C: CO[C]=O + OCC1C[CH]CCC1CO | 387.4
- C-H: COC(=O)C1CCC([CH]O)C(CO)C1 + [H] (hydrogen atom) | 393.6
- C-H: COC(=O)C1CCC(CO)C([CH]O)C1 + [H] (hydrogen atom) | 393.8
- C-O: [CH2]C1CC(C(=O)OC)CCC1CO + [OH] (hydroxyl radical) | 400.0
- C-O: [CH2]C1CCC(C(=O)OC)CC1CO + [OH] (hydroxyl radical) | 400.1
- C-H: COC(=O)C1CC[C](CO)C(CO)C1 + [H] (hydrogen atom) | 405.6
- C-H: COC(=O)C1CCC(CO)[C](CO)C1 + [H] (hydrogen atom) | 408.3
- C-H: COC(=O)C1C[CH]C(CO)C(CO)C1 + [H] (hydrogen atom) | 414.9
- C-H: [CH2]OC(=O)C1CCC(CO)C(CO)C1 + [H] (hydrogen atom) | 415.5
- C-H: COC(=O)C1[CH]C(CO)C(CO)CC1 + [H] (hydrogen atom) | 416.8
- C-H: COC(=O)C1[CH]CC(CO)C(CO)C1 + [H] (hydrogen atom) | 417.4
- C-O: C[O] (methoxy radical) + O=[C]C1CCC(CO)C(CO)C1 | 419.5
- O-H: COC(=O)C1CCC(C[O])C(CO)C1 + [H] (hydrogen atom) | 439.5
- O-H: COC(=O)C1CCC(CO)C(C[O])C1 + [H] (hydrogen atom) | 442.5